Isomers, computed (gas phase, 298.15 K)

**C6H12N4O3S2 (±0.7 kcal/mol)**

| isomer | enthalpy above the lowest of these (kcal/mol) |
| --- | --- |
| CN(c1nc[nH]n1)[C@@H](O)SCS(C)(=O)=O | 0.0 |
| NN[C@@H]1S[C@@H](C=O)C[C@H]([N+](=O)[O-])[C@@H](N)S1 | 77.8 |

**C2H4N2O2 (±0.16 kcal/mol)**

| isomer | enthalpy above the lowest of these (kcal/mol) |
| --- | --- |
| NC(=O)/C=N/O | 0.0 |
| NC(=O)/C=N\O | 2.5 |

**C6H11N (±0.17 kcal/mol)**

| isomer | enthalpy above the lowest of these (kcal/mol) |
| --- | --- |
| NC/C=C/C1CC1 | 0.0 |
| NC/C=C\C1CC1 | 1.9 |

**C8H18O2Si (±0.2 kcal/mol)**

| isomer | enthalpy above the lowest of these (kcal/mol) |
| --- | --- |
| C=C[C@@H](O)[C@H](O)C[Si](C)(C)C | 0.0 |
| C=C[C@@H](O)[C@@H](O)C[Si](C)(C)C | 0.3 |

**C10H13NO3 (±0.2 kcal/mol)**

| isomer | enthalpy above the lowest of these (kcal/mol) |
| --- | --- |
| COC(=O)[C@@H]1c2oncc2[C@H]1C(C)C | 0.0 |
| COC(=O)[C@@H]1c2oncc2[C@@H]1C(C)C | 0.7 |

**C5H9BrN4 (±0.5 kcal/mol)**

| isomer | enthalpy above the lowest of these (kcal/mol) |
| --- | --- |
| CC(C)(C)n1nnc(Br)n1 | 0.0 |
| CC(C)(C)n1nnnc1Br | 5.6 |